Geometry, computed (gas phase, Å, at the energy minimum)

32
C12H15NO3S
H 0.07 1.66 0.63
H 1.50 -0.62 -2.58
H -4.60 -0.27 1.66
C -3.53 -0.13 1.80
O 2.03 2.93 -0.46
O 1.07 1.94 -2.54
H -3.36 -0.08 2.87
H 4.44 -2.77 -0.32
H -3.89 1.84 0.83
C -2.30 0.60 -0.06
C -1.01 0.71 -0.89
H -3.03 0.17 -0.75
H -3.32 -1.84 0.41
C 4.02 -0.78 0.35
C -1.60 -0.55 0.58
H -2.45 -2.08 1.94
C 3.85 -1.87 -0.49
C 2.37 0.41 -0.91
H -1.09 0.88 -1.96
C 2.20 -0.67 -1.77
H 2.83 -2.67 -2.20
H -2.40 1.78 1.77
H -0.95 -0.22 1.40
S 1.39 1.86 -1.16
N -0.03 1.61 -0.37
C 3.27 0.38 0.14
O -0.76 -0.71 -0.60
H 3.39 1.25 0.77
C -3.05 1.21 1.10
C -2.74 -1.35 1.18
H 4.73 -0.82 1.17
C 2.95 -1.82 -1.54
SMILES: O=S(=O)(N[C@H]1O[C@@H]2CCC[C@H]21)c1ccccc1

33
C14H16O3
H 1.34 5.45 1.35
C -1.29 -3.07 -3.65
C -0.29 -3.25 -2.54
C 0.26 -1.98 0.93
C 0.12 -3.19 -0.00
H 1.09 -3.51 -0.36
H 1.08 -2.08 1.64
H 2.15 3.32 1.30
H -0.86 -3.39 -4.59
C -0.69 -2.68 -1.19
C -0.93 1.03 0.94
C 0.03 3.13 1.63
O -0.97 -0.38 -1.96
H 1.64 4.79 2.98
H -0.65 -1.81 1.49
C -1.08 2.29 1.49
H 2.38 1.09 0.33
C 1.28 2.69 1.21
H -1.81 0.40 0.83
C 0.89 5.22 2.32
C 1.41 1.42 0.66
O -0.22 4.35 2.18
O 0.78 -3.78 -2.70
H 0.49 6.13 2.76
H -1.61 -2.03 -3.69
H 1.48 -0.91 -0.47
H -2.05 2.66 1.81
H -2.18 -3.67 -3.43
H -0.36 -4.04 0.49
C -0.46 -1.15 -1.19
C 0.32 0.57 0.52
H -1.77 -2.82 -1.05
C 0.48 -0.81 -0.04
SMILES: COc1ccc([C@H]2CC[C@H](C(C)=O)C2=O)cc1